Reaction energies (computed, isolated molecules, 298.15 K, ±0.7 kcal/mol)

reaction: reaction enthalpy (kcal/mol) | ΔG (kcal/mol) | log10 K
(2-oxopropyl)cyclopropane (CC(=O)CC1CC1) + trimethylamine (CN(C)C) = CN(C)CC(=O)CC1CC1 + methane (C): -3.2 | -0.9 | 0.6
CN(C)CC(O)(C#N)CC1CC1 = CN(C)CC(=O)CC1CC1 + hydrogen cyanide (C#N): 13.8 | 2.1 | -1.6